## Calculated isomers (gas phase, 298.15 K)

### C6H8BrNO (±0.19 kcal/mol)

isomer: enthalpy above the lowest of these (kcal/mol)
C=C/C=C(\Br)C(=O)CN: 0.0
C=C/C=C(/Br)C(=O)CN: 2.6

### C5H13ClSi (±0.3 kcal/mol)

CC[C@H](Cl)CC[SiH3]: 36.4
CC(C)(C)C[SiH2]Cl: 0.0
CC(C)[C@H](Cl)C[SiH3]: 35.7
C[Si](C)(C)CCCl: 9.1

### C12H24SSi (±0.6 kcal/mol)

C[Si](C)(C)[C@]12CCCC[C@@H]1CSCC2: 9.1
C[Si](C)(C)[C@H]1C[C@@H]2CCC[C@H]2CCS1: 7.1
C[Si](C)(C)[C@]12CCCCC[C@H]1CSC2: 12.3
C[Si](C)(C)[C@H]1SCC[C@H]2CCCC[C@@H]21: 0.0

### C13H11N (±0.6 kcal/mol)

C=Cc1cc(-c2ccccc2)ccn1: 2.3
C=Cc1ccncc1-c1ccccc1: 5.5
C=Cc1cccnc1-c1ccccc1: 5.1
C(=N\c1ccccc1)/c1ccccc1: 0.0
C(=C\c1ccccn1)/c1ccccc1: 1.6
CC#Cc1cccnc1C#CC1CC1: 86.8
C=Cc1ccc(-c2ccccc2)nc1: 3.2
C#Cc1cc(CN)c2ccccc2c1: 25.8
C(=C\c1cccnc1)/c1ccccc1: 4.0
C=Cc1ccnc(-c2ccccc2)c1: 2.9
C=Cc1ccc(-c2ccccc2)cn1: 2.7
C=Cc1cccc(-c2ccccc2)n1: 1.1

### C12H16N4O4S (±0.9 kcal/mol)

C[C@H]1CNC[C@H]2C[C@@H]2[C@@H](S(=O)(=O)c2onnc2O)[C@H]1C#N: 65.5
O=C(Nc1cocn1)[C@H]1N[C@H]2C[C@H]3C[C@@H](NO)O[C@H]3[C@H]2S1: 9.2
C[C@H](c1nnncc1C(=O)OC1(S)CCCCC1)[N+](=O)[O-]: 64.5
CO[C@H](/N=C/[C@H]1C[C@@H](C)CS1)OC(=O)c1nnc(C=O)[nH]1: 0.0

### C9H17NO2 (±0.2 kcal/mol)

CC(=O)O[C@H]1CCC[C@@H](CN)C1: 0.0
CC(=O)O[C@H]1CCC[C@H](CN)C1: 0.7